# Computed isomers (gas phase, 298.15 K, from a machine-learned potential, ±0.9 kJ/mol)

## C4H12BNO3Si

isomer: enthalpy above the lowest of these (kJ/mol)
CO/C(CB(O)O)=N\C[SiH3]: 0.0
CO/C(CB(O)O)=N/C[SiH3]: 0.4

## C13H15F2N3O3

CCc1cc[nH]c1C(=O)NC(=O)[C@@]1(C(N)=O)C[C@H]1C(F)F: 0.0
CCc1cc[nH]c1C(=O)NC(=O)[C@@]1(C(N)=O)C[C@@H]1C(F)F: 2.5

## C10H13NO

O[C@@H]1CC[C@H](c2ccncc2)C1: 0.0
O[C@@H]1CC[C@@H](c2ccncc2)C1: 3.2